## Bond strengths, computed (isolated molecules, 298.15 K, ±1.8 kJ/mol)

### COC(=S)CF

bond	radicals formed	bond dissociation enthalpy (kJ/mol)
C-O	methyl radical ([CH3]) + [O]C(=S)CF	261
C-O	methoxy radical (C[O]) + FC[C]=S	390
C-C	CO[C]=S + [CH2]F	367
C-F	[CH2]C(=S)OC + fluorine atom ([F])	410
C-H	[CH2]OC(=S)CF + hydrogen atom ([H])	418
C-H	COC(=S)[CH]F + hydrogen atom ([H])	360

### COC(=S)CN(C)C

bond	radicals formed	bond dissociation enthalpy (kJ/mol)
C-O	methyl radical ([CH3]) + CN(C)CC([O])=S	262
C-O	methoxy radical (C[O]) + CN(C)C[C]=S	392
C-C	CO[C]=S + [CH2]N(C)C	334
C-N	[CH2]C(=S)OC + C[N]C	281
C-N	C[N]CC(=S)OC + methyl radical ([CH3])	331
C-H	[CH2]OC(=S)CN(C)C + hydrogen atom ([H])	415
C-H	COC(=S)[CH]N(C)C + hydrogen atom ([H])	319
C-H	[CH2]N(C)CC(=S)OC + hydrogen atom ([H])	387